## Bond strengths of N#CCCN, computed (isolated molecules, 298.15 K, ±0.4 kcal/mol)

bond: radicals formed, bond dissociation enthalpy (kcal/mol)
C-C: [CH2]C#N + [CH2]N, 76.7
C-N: [CH2]CC#N + [NH2] (amino radical), 87.4
C-H: N#CC[CH]N + [H] (hydrogen atom), 92.3
C-H: N#C[CH]CN + [H] (hydrogen atom), 93.4
N-H: N#CCC[NH] + [H] (hydrogen atom), 100.5
C-C: [C]#N + [CH2]CN, 121.9